Conformers of CN(C)NC(=O)NC(C)(C)C (calculated, gas phase, atoms numbered as in the SMILES, hydrogens last, ±0.1 kcal/mol):

| conformer | shape | relative energy (kcal/mol) |
| --- | --- | --- |
| 1 | C1-N2-N4-C5 89°; N2-N4-C5-O6 -161°; N4-C5-N7-C8 171°; C5-N7-C8-C9 -178° | 0.00 |
| 2 | C1-N2-N4-C5 54°; N2-N4-C5-O6 12°; N4-C5-N7-C8 -168°; C5-N7-C8-C9 56° | 4.99 |
| 3 | C1-N2-N4-C5 80°; N2-N4-C5-O6 8°; N4-C5-N7-C8 -171°; C5-N7-C8-C9 -65° | 6.12 |